Reaction energies, computed (isolated molecules, 298.15 K, ±4 kJ/mol)

reaction	ΔH (kJ/mol)	Gibbs energy of reaction (kJ/mol)
Nc1ccc(-c2cccc(OP(=O)(O)O)c2)cc1 + O[N+](=O)[O-] = Nc1ccc(-c2ccc([N+](=O)[O-])c(OP(=O)(O)O)c2)cc1 + O	-115	-104
Nc1cccc(OP(=O)(O)O)c1 + O = Nc1cccc(O)c1 + O=P(O)(O)O	-3	-7